Electron affinities of radicals (calculated, isolated molecules, 298.15 K, ±0.03 eV):

radical: anion | electron affinity (eV)
Cc1cccc([N]C(=O)CS(C)(=O)=O)c1: Cc1cccc([N-]C(=O)CS(C)(=O)=O)c1 | 3.220
Cc1cccc(NC(=O)[CH]S(C)(=O)=O)c1: Cc1cccc(NC(=O)[CH-]S(C)(=O)=O)c1 | 3.269
[CH2]S(=O)(=O)CC(=O)Nc1cccc(C)c1: [CH2-]S(=O)(=O)CC(=O)Nc1cccc(C)c1 | 2.828